Calculated geometry (isolated molecules, Å, at the energy minimum)

23
C7H9F3O3S
C 0.7263 0.0196 1.1203
F -1.6676 -1.4646 3.3942
H 2.2063 1.6061 -2.1413
H -1.2868 1.2755 -0.2951
H 1.2239 2.9452 -2.8164
S -0.0908 1.0768 -2.2568
C -0.2052 -0.9210 0.9407
H 1.5272 -0.1123 1.8373
C -0.3157 1.6715 -0.5863
O 1.8026 1.9724 0.4118
C 0.8170 1.2630 0.3373
C -1.4963 -2.4095 2.4643
O -1.1891 1.5778 -3.0258
H 0.6089 -2.2644 2.4033
C 1.3853 1.8715 -2.8000
H -0.9774 -0.7980 0.1930
F -2.5658 -2.3740 1.6605
C -0.2143 -2.2112 1.6939
H -0.1335 -3.0506 1.0025
H 1.5564 1.4947 -3.8058
H -0.3626 2.7569 -0.6349
O 0.1531 -0.3349 -2.1847
F -1.5018 -3.5906 3.0878

Structure: CS(=O)(=O)CC(=O)/C=C/CC(F)(F)F

23
C7H9F3O3S
H 1.9849 -1.3324 1.4602
F 0.9854 -0.1284 4.3207
C -1.1553 1.3761 -1.0992
O 1.0132 0.7223 -0.4107
H 1.6840 0.3509 1.8203
H 0.6748 -0.0772 -2.8902
F 1.3806 -2.1924 3.8519
H 0.1978 1.4105 -3.7718
C -0.0833 -0.8807 1.7581
S -1.5977 0.4723 -2.5757
H -0.7083 2.3190 -1.4043
H -1.8191 -0.5759 0.6262
O -1.9436 -0.8577 -2.1656
C 1.6783 -0.9324 3.5041
H -0.6172 -1.5434 2.4281
C 1.3666 -0.6611 2.0579
O -2.5361 1.2726 -3.3008
F 2.9746 -0.7442 3.7621
C -0.1851 0.5829 -0.2447
H -0.3210 -0.1903 -4.3729
C -0.0926 0.4027 -3.4903
C -0.7701 -0.3421 0.7418
H -2.1108 1.5489 -0.6052

Structure: CS(=O)(=O)CC(=O)/C=C\CC(F)(F)F

22
C7H10O4S
H 2.9682 -1.3407 0.6181
H 2.7063 -2.1088 2.2159
H -1.4219 1.2925 -2.9591
H -0.1994 -0.7097 -2.3307
O 1.0600 -0.1547 3.3121
O 1.4741 0.9983 1.1522
O -3.6241 1.5371 -0.7768
H 0.0801 -2.1721 1.6340
C 0.0638 -1.1966 1.1536
H -0.9712 2.6010 -1.8896
H -0.8566 -0.6758 1.4111
C 0.2774 -1.3726 -0.3389
H 3.6136 -0.5735 2.1022
H -3.4207 2.6971 -2.4036
S 1.3488 -0.2127 1.9111
C -0.3389 -0.4387 -1.2913
C 2.8096 -1.1709 1.6785
O 0.9779 -2.2891 -0.7283
C -1.5231 1.6554 -1.9340
C -0.9692 0.6877 -0.9461
H -1.0812 0.9587 0.0949
C -2.9735 1.9882 -1.6855

Structure: CS(=O)(=O)CC(=O)/C=C/CC=O

22
C7H10O4S
C -0.1842 -0.0929 -1.4857
C -0.1602 -1.4037 -1.7653
S 0.9731 2.3051 0.5328
O 1.8848 1.9720 -0.5226
C -0.9170 0.4890 -0.3455
O 0.6427 -2.0684 0.8983
C -0.8294 -2.4833 -0.9784
H -0.7632 -3.4421 -1.4969
H 2.1823 1.3856 2.2597
C -0.6827 1.9579 -0.0505
H -0.7661 2.5725 -0.9479
H -1.3811 2.2955 0.7103
H -1.8902 -2.2739 -0.8306
H 0.4312 -1.7166 -2.6163
H 0.4309 1.3253 2.6003
O 0.9531 3.6327 1.0693
C 1.2000 1.1593 1.8508
H 0.3922 0.5909 -2.0920
O -1.6757 -0.1451 0.3649
C -0.2616 -2.6953 0.4086
H 1.1711 0.1432 1.4637
H -0.7501 -3.5075 0.9731

Structure: CS(=O)(=O)CC(=O)/C=C\CC=O

25
C7H13NO3S
H -0.0594 -3.9814 1.0871
H -1.6129 -3.6482 0.2662
O -1.3695 -2.0112 2.5802
C 0.6426 2.4804 -0.9329
H 2.2484 0.2593 -1.3323
O 2.3010 -1.9947 -0.1367
H -0.9072 3.3877 -2.1024
C 0.8827 -1.2078 1.5745
H 1.4002 2.5409 -1.7148
H -1.8612 1.3826 -0.2136
H 1.3602 -1.9688 2.1871
C -0.6017 -3.2910 0.4478
H 0.2326 1.1986 0.7862
C 0.8478 1.2616 -0.1026
H 0.7130 3.3681 -0.3025
C 1.6394 0.2342 -0.4368
C -0.7538 2.4528 -1.5644
S -0.7943 -1.7575 1.2941
H -2.6805 2.5977 -0.9074
H -0.7878 1.6404 -2.2989
H -0.0734 -3.1262 -0.4862
C 1.6772 -1.0381 0.2885
H 0.7662 -0.2916 2.1505
O -1.4307 -0.8294 0.4005
N -1.7789 2.3416 -0.5313

Structure: CS(=O)(=O)CC(=O)/C=C/CCN

25
C7H13NO3S
C -0.4693 1.5117 0.1896
C 0.1073 -3.6013 -0.9616
H -0.2768 0.3193 1.9438
H 0.9740 -0.5778 -2.9149
H -0.5199 0.9550 -1.8321
H 0.6295 3.8491 2.3164
H -1.1117 2.3608 -0.0136
H 2.0266 -1.6681 -1.9663
H -0.0017 -3.0719 -0.0200
C -0.7386 2.3468 2.5286
H -1.8213 2.2631 2.4194
C 0.7566 -0.4334 -0.7410
H -0.8573 4.3878 2.6850
C -0.1257 0.7338 -0.8500
O 1.2473 -0.8266 0.3039
H 1.0264 1.4315 1.7027
C 1.0480 -1.1975 -2.0221
S -0.1572 -2.4841 -2.2996
O -1.4554 -1.8944 -2.1498
O 0.1966 -3.1460 -3.5191
C -0.0600 1.3373 1.6183
H -0.6595 -4.3650 -1.0696
H -0.4997 2.1054 3.5693
H 1.0975 -4.0372 -1.0556
N -0.3557 3.7017 2.1382

Structure: CS(=O)(=O)CC(=O)/C=C\CCN